Computed acidities (isolated molecules, 298.15 K, from a machine-learned potential, ±2 kJ/mol):

**Cc1cnc(N(O)C=NO)c2c1SCC2C(N)=O**

| ion formed | atom | deprotonation enthalpy (kJ/mol) |
| --- | --- | --- |
| Cc1cnc(N([O-])C=NO)c2c1SCC2C(N)=O | O | 1385 |
| Cc1cnc(N(O)C=NO)c2c1SCC2C([NH-])=O | N | 1423 |
| Cc1cnc(N(O)C=NO)c2c1SC[C-]2C(N)=O | C | 1459 |

**CN(C)c1ccc2cc(C(N)=O)oc2c1**

| ion formed | atom | deprotonation enthalpy (kJ/mol) |
| --- | --- | --- |
| CN(C)c1ccc2cc(C([NH-])=O)oc2c1 | N | 1489 |

**O=CCC(=O)OO[N+](=O)[O-]**

| ion formed | atom | deprotonation enthalpy (kJ/mol) |
| --- | --- | --- |
| O=C[CH-]C(=O)OO[N+](=O)[O-] | C | 1349 |

**NC(=O)c1ccc(Br)o1**

| ion formed | atom | deprotonation enthalpy (kJ/mol) |
| --- | --- | --- |
| [NH-]C(=O)c1ccc(Br)o1 | N | 1477 |